Calculated geometry and vibrations (isolated molecules, Å, at the energy minimum):

O=C(O)C[C@@H]1CC[C@H](Br)C1, C7H11BrO2

Frequencies (harmonic, cm-1): 31, 46, 96, 127, 189, 265, 310, 323, 342, 458, 528, 540, 611, 644, 660, 736, 828, 852, 883, 909, 933, 937, 994, 1025, 1053, 1097, 1116, 1148, 1170, 1199, 1220, 1254, 1268, 1278, 1296, 1320, 1342, 1345, 1359, 1388, 1430, 1464, 1480, 1490, 1505, 1813, 3031, 3044, 3054, 3057, 3072, 3090, 3112, 3123, 3126, 3143, 3771
Zero-point energy: 460 kJ/mol
Entropy at 298.15 K (vibrations below 60 cm^-1 counted as 60): 424.0 J/(mol K)
Rotational constants (GHz): 1.561, 0.517, 0.451

21
O=C(O)C[C@@H]1CC[C@H](Br)C1
C 0.0249 1.4539 -0.4132
H -1.5260 -2.7304 -0.8722
H 1.1940 4.1336 0.8415
Br -2.4637 -0.9269 1.2703
H -1.4002 -0.3742 -1.4712
H 0.0052 -1.0232 -2.3063
C -0.7028 -1.7220 0.8911
H -0.6169 -2.5215 1.6185
H -0.9718 1.5618 0.0207
H 0.2274 -2.8172 -0.6660
H 1.4922 -0.0438 -0.7585
H -0.0422 1.8426 -1.4320
H 0.2099 0.0493 1.7913
C 0.4607 -0.0017 -0.4102
H 1.3267 -1.1679 1.2116
O 1.9793 2.0070 0.8935
C -0.4371 -0.8652 -1.3246
C 0.3856 -0.6627 0.9888
C -0.6484 -2.1704 -0.5589
O 0.5393 3.6299 0.3415
C 0.9640 2.3490 0.3444

CC(C)(C)c1cc2ccc(C(F)(F)F)cc2o1, C13H13F3O

Frequencies (harmonic, cm-1): 7, 40, 62, 105, 115, 187, 213, 234, 237, 248, 275, 291, 304, 339, 346, 369, 384, 429, 431, 461, 535, 535, 548, 589, 637, 674, 674, 710, 764, 769, 811, 813, 843, 864, 898, 934, 951, 959, 966, 969, 969, 1052, 1055, 1071, 1120, 1148, 1173, 1198, 1206, 1234, 1247, 1262, 1268, 1323, 1341, 1364, 1391, 1399, 1403, 1430, 1469, 1485, 1495, 1496, 1509, 1510, 1527, 1539, 1623, 1641, 1673, 3034, 3034, 3038, 3111, 3113, 3115, 3118, 3125, 3128, 3194, 3209, 3230, 3266
Zero-point energy: 615 kJ/mol
Entropy at 298.15 K (vibrations below 60 cm^-1 counted as 60): 513.8 J/(mol K)
Rotational constants (GHz): 1.312, 0.207, 0.192

30
CC(C)(C)c1cc2ccc(C(F)(F)F)cc2o1
C 0.6795 -0.7394 0.4501
C 0.5236 -2.2294 2.7350
C 1.6426 -2.3217 1.8931
H -3.0974 1.5537 -1.3339
H -1.3859 -1.3170 3.0837
O 0.5766 0.0766 -0.6338
C -0.5275 -1.3823 2.4310
C 2.7514 -3.2438 2.2980
H 0.1279 3.3533 -0.7128
H -2.3332 2.8566 -0.4098
H -0.0919 3.4850 -2.4627
H -1.1932 1.6461 -3.7572
C -0.9610 0.9490 -2.9516
H -1.7146 0.1616 -2.9490
H 2.6034 -1.6453 0.0768
C -1.2869 0.3505 0.6070
H 1.1097 2.3679 -1.8037
F 3.3153 -2.8617 3.4539
C -0.6285 0.7308 -0.5158
C 1.7455 -1.5766 0.7270
H -2.5531 3.0195 -2.1530
C -0.4488 -0.6175 1.2633
C 0.1195 2.7926 -1.6474
H 0.0085 0.4975 -3.1547
F 2.3129 -4.4966 2.4876
F 3.7263 -3.3008 1.3862
H -2.2457 0.7143 0.9306
H 0.4906 -2.8323 3.6312
C -2.3176 2.3150 -1.3557
C -0.9484 1.6944 -1.6132